# Computed binding of pairs of molecules (gas phase, best geometry found, against the relaxed molecules far apart, ±0.4 kJ/mol)

| pair | binding energy (kJ/mol) |
| --- | --- |
| FC[C@@H]1C[N@@]1Br with CN(C)C (trimethylamine) | 20 |
| C[S@@](=O)/C=N/O with CC#N (acetonitrile) | 36 |
| COC(Cl)Cl with F (hydrogen fluoride) | 26 |